Computed bonds broken and formed (gas phase, 298.15 K, bond dissociation enthalpies in kJ/mol, from a machine-learned potential, ±2 kJ/mol)

C#CC(C)(C)C[N+](=O)[O-] + bromine (BrBr) → C#CC(C)(Br)C[N+](=O)[O-] + bromomethane (CBr); broken C-C in C#CC(C)(C)C[N+](=O)[O-] 323.3, Br-Br in bromine (BrBr) 192.5; formed C-Br in C#CC(C)(Br)C[N+](=O)[O-] 227.0, C-Br in bromomethane (CBr) 293.5; ΔH 515.8 - 520.5 = -4.7 kJ/mol